Tautomeric equilibria (calculated, gas phase, 298.15 K, machine-learned potential, ±1.9 kJ/mol):

tautomer A: tautomer B | ΔH (A to B) (kJ/mol) | ΔG (A to B) (kJ/mol)
- OCOCOCC=C(O)O: O=C(O)CCOCOCO | -96 | -96
- OC(O)=CCOCOCOc1ccccc1: O=C(O)CCOCOCOc1ccccc1 | -96 | -101
- OC(O)=COCOCC1CCC1: O=C(O)COCOCC1CCC1 | -101 | -103
- OC=COCOCc1ccccc1: O=CCOCOCc1ccccc1 | -22 | -21
- C#CCCOC=C(O)O: C#CCCOCC(=O)O | -95 | -96
- C#CCCOC=CO: C#CCCOCC=O | -18 | -23
- C#CCCOCNC(=C)O: C#CCCOCNC(C)=O | -109 | -112
- C#CCCOCN=C(C)O: C#CCCOCNC(C)=O | -48 | -55
- C#CCOC=C(O)OC: C#CCOCC(=O)OC | -102 | -102
- C#CCOC=C(N)O: C#CCOCC(N)=O | -102 | -103
- C#CCOCC(=N)O: C#CCOCC(N)=O | -51 | -53
- C#CCOC=[N+]([O-])O: C#CCOC[N+](=O)[O-] | -62 | -61
- C=C(C)COCNC(=C)O: C=C(C)COCNC(C)=O | -105 | -107
- C=C(C)COCN=C(C)O: C=C(C)COCNC(C)=O | -48 | -50
- C=CCOC=C(O)OC: C=CCOCC(=O)OC | -105 | -106